A relaxed molecule, calculated positions (Å). Atoms in the order of the SMILES, hydrogens last

atom  x (Å)   y (Å)   z (Å)
C1    0.364   0.020   -2.772
C2    0.813   -0.091  -1.515
C3    1.327   -1.398  -0.973
Si4   0.804   1.406   -0.416
O5    0.030   1.080   0.998
C6    -1.296  0.563   1.017
C7    -1.494  -0.125  2.345
O8    -0.560  -1.172  2.519
H9    -0.020  0.955   -3.160
H10   0.370   -0.824  -3.453
H11   1.296   -2.180  -1.732
H12   0.734   -1.724  -0.118
H13   2.358   -1.297  -0.626
H14   2.164   1.795   -0.008
H15   0.144   2.508   -1.149
H16   -1.435  -0.155  0.204
H17   -2.016  1.376   0.897
H18   -1.410  0.610   3.150
H19   -2.485  -0.573  2.387
H20   0.308   -0.774  2.407

Bonds of each atom but hydrogen, with their lengths:
C1: C2 1.339, H9 1.083, H10 1.084
C2: C1 1.339, C3 1.505, Si4 1.857
C3: C2 1.505, H11 1.090, H12 1.090, H13 1.093
Si4: C2 1.857, O5 1.645, H14 1.472, H15 1.479
O5: Si4 1.645, C6 1.423
C6: O5 1.423, C7 1.509, H16 1.094, H17 1.093
C7: C6 1.509, O8 1.414, H18 1.093, H19 1.088
O8: C7 1.414, H20 0.961

Double bond: C1=C2

SMILES: C=C(C)[SiH2]OCCO